# House of single atoms of Cl and Na, Na8Cl8, computed

Start (Å):
Cl (-6.04, -0.11, -0.00); Na (-3.20, 0.02, 0.01); Cl (-0.42, 0.07, -0.02); Na (2.35, -0.10, -0.04); Cl (5.31, 0.10, 0.05); Na (6.16, 2.13, 0.04); Cl (6.06, 4.90, 0.03); Na (6.15, 7.73, 0.01); Cl (4.30, 9.93, 0.10); Na (2.30, 11.88, 0.03); Cl (0.18, 13.97, -0.10); Na (-1.87, 12.41, -0.05); Cl (-3.81, 10.59, 0.02); Na (-5.92, 8.39, -0.02); Cl (-6.11, 5.69, -0.01); Na (-6.13, 2.82, 0.04)

Relaxed: Na8Cl8
Energy released: 2.8 eV, ±2%

Relaxed positions (Å):
Cl -4.78 1.22 0.00
Na -2.57 0.04 -0.01
Cl -0.20 -0.74 -0.03
Na 2.23 -0.14 -0.01
Cl 4.48 0.94 0.01
Na 5.74 3.10 0.02
Cl 6.54 5.47 0.04
Na 5.84 7.87 0.05
Cl 4.64 10.06 0.06
Na 2.49 11.33 0.01
Cl 0.13 12.15 -0.03
Na -2.27 11.44 -0.02
Cl -4.49 10.29 -0.01
Na -5.81 8.17 -0.01
Cl -6.66 5.82 -0.00
Na -5.98 3.41 -0.00


# Spider of single atoms of N, N38

Start (Å):
N (0.83, 1.23, -0.07); N (-0.28, 1.44, 0.02); N (-1.20, 0.49, 0.02); N (-1.19, -0.67, 0.09); N (-0.26, -1.32, 0.01); N (0.84, -1.11, 0.04); N (2.68, 1.15, 0.72); N (3.75, 1.57, 1.22); N (4.53, 1.92, 0.05); N (5.45, 2.38, -0.96); N (1.06, 2.67, 0.66); N (1.55, 3.84, 1.19); N (1.87, 4.68, 0.16); N (2.33, 5.57, -1.06); N (-1.08, 2.58, 0.72); N (-1.57, 3.75, 1.21); N (-1.83, 4.58, 0.05); N (-2.29, 5.37, -0.96); N (-2.63, 1.18, 0.63); N (-3.71, 1.60, 1.21); N (-4.65, 1.90, -0.05); N (-5.41, 2.26, -1.04); N (-2.68, -1.12, 0.73); N (-3.74, -1.59, 1.17); N (-4.64, -1.89, 0.03); N (-5.53, -2.35, -1.02); N (-1.10, -2.55, 0.72); N (-1.62, -3.68, 1.11); N (-1.92, -4.47, 0.18); N (-2.29, -5.56, -0.98); N (1.04, -2.54, 0.68); N (1.59, -3.65, 1.16); N (1.94, -4.60, 0.00); N (2.34, -5.50, -0.97); N (2.63, -1.14, 0.77); N (3.75, -1.56, 1.20); N (4.77, -1.93, 0.10); N (5.58, -2.19, -0.87)

Relaxed: 19 N2 (nitrogen)
Energy released: 10188 kJ/mol, ±2%

Relaxed positions (Å):
N (1.06, 2.25, -0.16); N (0.71, 1.39, 0.43); N (-2.23, 0.68, -1.02); N (-2.66, -0.14, -0.43); N (0.34, -1.78, -1.11); N (1.04, -1.99, -0.29); N (3.92, 1.67, 1.87); N (4.73, 1.76, 2.60); N (6.59, 2.78, -0.24); N (7.35, 3.20, -0.91); N (1.89, 4.69, 2.02); N (2.91, 5.04, 1.85); N (3.01, 7.01, -0.91); N (3.95, 7.48, -1.20); N (-1.51, 3.53, 1.94); N (-1.67, 4.45, 2.51); N (-2.10, 6.17, -0.48); N (-2.62, 6.95, -1.05); N (-4.62, 2.47, 1.07); N (-5.19, 2.43, 2.01); N (-7.44, 3.09, -0.88); N (-8.04, 3.30, -1.77); N (-5.25, -1.22, 1.51); N (-4.99, -2.29, 1.61); N (-7.24, -2.71, -1.09); N (-7.82, -3.40, -1.72); N (-1.83, -3.53, 1.09); N (-2.10, -4.44, 1.64); N (-2.73, -6.32, -1.18); N (-2.91, -7.38, -1.37); N (1.50, -4.94, 1.26); N (2.55, -4.89, 1.59); N (3.13, -7.11, -1.14); N (3.65, -7.79, -1.83); N (4.27, -1.74, 1.32); N (4.68, -2.01, 2.30); N (6.97, -2.86, -0.54); N (7.62, -3.08, -1.40)


# Spring of single atoms of F and Li, Li12F12

Start (Å):
Li 2.08 1.47 0.38
F 0.68 2.50 0.69
Li -0.92 2.49 1.03
F -2.24 1.33 1.41
Li -2.55 -0.20 1.73
F -1.84 -1.80 2.12
Li -0.53 -2.67 2.44
F 0.95 -2.37 2.81
Li 2.30 -1.19 3.17
F 2.59 0.53 3.45
Li 1.78 1.88 3.86
F 0.19 2.56 4.29
Li -1.39 2.22 4.60
F -2.48 0.98 4.89
Li -2.49 -0.66 5.32
F -1.57 -1.95 5.55
Li 0.02 -2.63 5.96
F 1.49 -2.09 6.25
Li 2.52 -0.91 6.63
F 2.45 0.87 7.11
Li 1.43 2.27 7.36
F -0.14 2.60 7.69
Li -1.78 2.04 7.99
F -2.56 0.57 8.47

Relaxed: Li12F12
Energy released: 8.4 eV, ±2%

Relaxed positions (Å):
Li 0.73 0.14 1.96
F 0.85 1.88 1.99
Li -0.30 3.05 2.52
F -1.94 2.48 2.92
Li -1.92 0.71 3.10
F -0.91 -0.57 2.33
Li -0.66 -2.19 3.01
F 0.94 -2.93 3.30
Li 2.08 -1.70 3.96
F 1.93 -0.13 3.26
Li 1.47 1.56 3.84
F 0.29 3.21 4.22
Li -1.52 2.66 4.68
F -1.99 0.67 4.94
Li -1.59 -1.01 5.57
F -1.29 -2.47 4.69
Li 0.39 -3.03 5.03
F 1.59 -1.89 5.69
Li 1.07 -0.33 6.38
F 1.41 1.32 5.74
Li 0.58 2.87 5.95
F -1.12 2.82 6.47
Li -1.41 1.12 6.67
F -0.66 -0.43 6.98


# Star of single atoms of C, C21

Start (Å):
C (-0.08, 5.05, 0.01); C (-0.50, 3.52, 0.11); C (-0.81, 2.39, 0.01); C (-1.43, 0.92, 0.08); C (-1.91, -0.41, 0.04); C (-2.31, -1.86, -0.02); C (-2.70, -3.26, 0.01); C (-1.27, -2.92, 0.06); C (-0.24, -2.01, -0.02); C (1.03, -1.11, 0.02); C (2.26, -0.22, 0.08); C (3.30, 0.56, 0.01); C (4.52, 1.47, 0.02); C (2.31, 1.58, -0.16); C (0.74, 1.58, 0.06); C (-2.23, 1.45, -0.02); C (-3.61, 1.58, -0.06); C (-3.49, 0.48, 0.07); C (1.21, -2.81, 0.05); C (2.49, -3.70, 0.04); C (2.24, -1.79, 0.12)

Relaxed: C21
Energy released: 3378 kJ/mol, ±2%

Relaxed positions (Å):
C -0.55 4.73 -0.10
C -0.46 3.46 -0.08
C -0.37 2.10 -0.04
C -1.61 1.38 -0.05
C -2.27 0.06 -0.02
C -1.98 -1.25 0.02
C -2.34 -2.62 0.05
C -1.04 -2.36 0.07
C 0.38 -2.39 0.10
C 1.07 -1.19 0.08
C 2.45 -1.08 0.10
C 3.05 0.21 0.07
C 3.71 1.33 0.05
C 2.19 1.44 0.02
C 0.95 1.62 -0.01
C -2.79 2.10 -0.09
C -4.11 1.82 -0.10
C -3.65 0.57 -0.07
C 1.37 -3.34 0.15
C 2.66 -3.72 0.18
C 2.86 -2.39 0.15


# Star of single atoms of H and Li, H10Li10

Start (Å):
Li (-0.42, 4.09, 0.14); Li (-1.00, 2.55, -0.06); H (-1.58, 1.03, 0.07); H (-1.96, -0.48, -0.07); Li (-2.49, -2.16, -0.04); Li (-3.06, -3.64, -0.04); Li (-1.48, -3.18, -0.09); H (-0.12, -2.22, 0.05); Li (1.14, -1.35, -0.00); H (2.39, -0.32, -0.13); H (3.80, 0.57, 0.02); Li (5.02, 1.62, -0.01); H (2.37, 1.74, 0.06); H (0.74, 1.66, 0.09); Li (-2.42, 1.70, 0.07); H (-4.08, 1.69, 0.01); H (-3.74, 0.65, -0.04); H (1.46, -3.14, -0.07); Li (2.76, -4.22, -0.06); Li (2.52, -2.12, 0.01)

Relaxed: H6Li10 and 2 H2
Energy released: 2446 kJ/mol, ±2%

Relaxed positions (Å):
Li -1.31 5.05 0.06
Li 0.56 2.98 -0.23
H 0.01 1.33 -0.15
H -2.95 0.57 0.09
Li -2.25 -0.94 -0.01
Li -1.92 -5.89 -0.04
Li -0.24 -3.29 -0.07
H -0.65 -1.61 -0.06
Li 0.61 -0.31 -0.02
H 2.29 -0.81 0.18
H 4.42 -2.34 0.64
Li 3.97 -0.71 0.63
H 2.57 3.10 -0.81
H 2.46 2.36 -0.79
Li -1.80 1.85 0.03
H -5.77 2.93 0.09
H -5.28 2.37 0.10
H 1.47 -3.90 0.00
Li 0.94 -5.56 0.05
Li 2.73 -2.70 0.21

Heated to 2200 K, 1.5 ps at each temperature: H3Li4, HLi2, HLi, 2 H2 (hydrogen), 3 Li and H


# Table of single atoms of Al and O, Al6O15

Start (Å):
O (-3.76, -2.54, -0.02); O (-2.07, -2.50, 0.05); O (1.67, -2.55, -0.02); Al (3.44, -2.50, -0.01); O (3.77, -1.23, 0.04); Al (3.74, 0.75, -0.12); O (3.78, 2.61, 0.01); Al (2.05, 2.55, 0.03); Al (0.09, 2.56, -0.00); O (-1.65, 2.64, -0.04); O (-3.51, 2.49, -0.08); Al (-3.83, 0.99, 0.06); O (-3.62, -0.80, -0.07); Al (-3.79, -2.62, -1.94); O (-3.84, -2.59, -3.82); O (-3.86, 2.46, -1.96); O (-3.71, 2.51, -3.81); O (3.85, -2.59, -1.92); O (3.84, -2.54, -3.76); O (3.78, 2.56, -1.88); O (3.86, 2.43, -3.73)

Relaxed: Al6O9 and 3 O2
Energy released: 3603 kJ/mol, ±2%

Relaxed positions (Å):
O (-3.14, -1.53, 0.43); O (-2.21, -1.37, 1.42); O (3.71, -4.35, 0.98); Al (3.47, -3.46, -0.32); O (3.14, -2.45, -1.59); Al (2.63, -1.46, -2.86); O (1.51, -0.22, -2.64); Al (0.28, 0.64, -1.86); Al (-0.35, 5.21, 0.82); O (-1.63, 4.10, 0.79); O (-4.53, 3.80, 1.06); Al (-2.97, 3.09, 0.79); O (-2.89, 1.43, 0.63); Al (-2.16, -0.00, 0.19); O (-0.91, -0.07, -0.93); O (-3.25, 3.35, -1.92); O (-3.92, 2.58, -2.56); O (5.03, -4.90, -1.89); O (5.58, -5.90, -1.51); O (1.38, 1.43, -5.53); O (1.42, 2.18, -6.47)